Relaxed molecules: calculated positions (Å); atoms in the order of the SMILES, hydrogens last

atom	x (Å)	y (Å)	z (Å)
C1	-1.091	1.363	-2.128
N2	-0.423	0.148	-1.710
C3	-1.060	-1.075	-2.160
C4	0.039	0.162	-0.406
C5	0.213	1.241	0.427
C6	0.794	0.875	1.671
C7	1.047	-0.458	1.788
C8	1.615	-1.173	2.950
Cl9	0.368	-2.094	3.881
S10	0.561	-1.305	0.360
H11	-0.418	2.211	-2.024
H12	-1.998	1.562	-1.543
H13	-1.362	1.268	-3.176
H14	-0.388	-1.919	-2.016
H15	-1.266	-0.989	-3.224
H16	-1.998	-1.279	-1.629
H17	-0.054	2.252	0.164
H18	1.010	1.579	2.462
H19	2.363	-1.909	2.669
H20	2.049	-0.463	3.646

Bonds of each atom but hydrogen, with their lengths:
C1: N2 1.448, H11 1.088, H12 1.097, H13 1.087
N2: C1 1.448, C3 1.451, C4 1.383
C3: N2 1.451, H14 1.088, H15 1.087, H16 1.097
C4: N2 1.383, C5 1.374, S10 1.735
C5: C4 1.374, C6 1.421, H17 1.078
C6: C5 1.421, C7 1.362, H18 1.081
C7: C6 1.362, C8 1.478, S10 1.730
C8: C7 1.478, Cl9 1.808, H19 1.086, H20 1.085
Cl9: C8 1.808
S10: C4 1.735, C7 1.730

Aromatic bonds: C4:C5, C4:S10, C5:C6, C6:C7, C7:S10

SMILES: CN(C)c1ccc(CCl)s1

atom	x (Å)	y (Å)	z (Å)
C1	-0.387	-0.528	1.543
C2	0.072	-0.001	0.220
C3	-0.578	-0.060	-0.943
N4	-1.889	-0.662	-1.101
O5	-2.558	-0.234	-2.032
O6	-2.241	-1.546	-0.329
C7	1.426	0.665	0.272
C8	1.959	1.086	-1.021
N9	2.369	1.412	-2.051
H10	-1.466	-0.585	1.615
H11	0.004	-1.536	1.692
H12	0.003	0.102	2.342
H13	-0.225	0.375	-1.864
H14	2.139	-0.023	0.733
H15	1.372	1.537	0.927

Bonds of each atom but hydrogen, with their lengths:
C1: C2 1.496, H10 1.083, H11 1.091, H12 1.090
C2: C1 1.496, C3 1.334, C7 1.510
C3: C2 1.334, N4 1.451, H13 1.078
N4: C3 1.451, O5 1.224, O6 1.225
O5: N4 1.224
O6: N4 1.225
C7: C2 1.510, C8 1.461, H14 1.093, H15 1.092
C8: C7 1.461, N9 1.156
N9: C8 1.156

Double bonds: C2=C3, N4=O5
Triple bond: C8#N9

SMILES: C/C(=C\[N+](=O)[O-])CC#N

atom	x (Å)	y (Å)	z (Å)
C1	-4.295	-0.396	-1.441
C2	-3.347	0.329	-0.831
C3	-2.028	-0.223	-0.592
C4	-0.972	0.378	0.003
C5	-1.059	1.774	0.516
O6	-2.061	2.236	1.028
C7	0.144	2.678	0.320
O8	-0.112	3.962	0.803
C9	0.323	-0.332	0.110
C10	0.854	-1.024	-0.982
C11	2.046	-1.725	-0.870
C12	2.702	-1.723	0.350
N13	3.964	-2.463	0.477
O14	4.395	-3.020	-0.521
O15	4.503	-2.476	1.573
C16	2.209	-1.047	1.455
C17	1.018	-0.349	1.325
H18	-4.104	-1.413	-1.757
H19	-5.276	0.011	-1.632
H20	-3.554	1.336	-0.502
H21	-1.876	-1.235	-0.955
H22	0.369	2.695	-0.752
H23	1.013	2.244	0.820
H24	-1.023	3.945	1.123
H25	0.336	-0.999	-1.931
H26	2.472	-2.258	-1.705
H27	2.750	-1.077	2.387
H28	0.611	0.171	2.183

Bonds of each atom but hydrogen, with their lengths:
C1: C2 1.340, H18 1.082, H19 1.079
C2: C1 1.340, C3 1.450, H20 1.079
C3: C2 1.450, C4 1.353, H21 1.086
C4: C3 1.353, C5 1.490, C9 1.481
C5: C4 1.490, O6 1.216, C7 1.518
O6: C5 1.216
C7: C5 1.518, O8 1.396, H22 1.095, H23 1.092
O8: C7 1.396, H24 0.966
C9: C4 1.481, C10 1.398, C17 1.400
C10: C9 1.398, C11 1.387, H25 1.081
C11: C10 1.387, C12 1.385, H26 1.078
C12: C11 1.385, N13 1.468, C16 1.386
N13: C12 1.468, O14 1.221, O15 1.221
O14: N13 1.221
O15: N13 1.221
C16: C12 1.386, C17 1.387, H27 1.078
C17: C9 1.400, C16 1.387, H28 1.083

Double bonds: C1=C2, C3=C4, C5=O6, N13=O14
Aromatic bonds: C9:C10, C9:C17, C10:C11, C11:C12, C12:C16, C16:C17

SMILES: C=C/C=C(\C(=O)CO)c1ccc([N+](=O)[O-])cc1

atom	x (Å)	y (Å)	z (Å)
F1	4.124	3.214	-1.068
C2	3.026	2.899	-0.268
C3	1.798	3.516	-0.836
C4	0.716	2.856	-1.263
C5	0.509	1.401	-1.285
C6	-0.427	0.824	-2.309
C7	-0.853	0.859	-0.870
C8	-0.941	-0.379	-0.064
C9	-0.116	-1.483	-0.307
C10	-0.219	-2.630	0.461
C11	-1.156	-2.694	1.491
C12	-1.235	-3.942	2.314
F13	-0.132	-4.116	3.058
F14	-1.350	-5.034	1.546
F15	-2.276	-3.936	3.151
C16	-1.979	-1.608	1.751
C17	-1.868	-0.460	0.974
H18	3.239	3.294	0.725
H19	2.964	1.816	-0.211
H20	1.804	4.598	-0.897
H21	-0.117	3.442	-1.638
H22	1.342	0.775	-1.000
H23	-0.183	-0.138	-2.733
H24	-0.905	1.516	-2.988
H25	-1.583	1.614	-0.610
H26	0.613	-1.452	-1.107
H27	0.418	-3.479	0.259
H28	-2.704	-1.658	2.548
H29	-2.513	0.385	1.176

Bonds of each atom but hydrogen, with their lengths:
F1: C2 1.395
C2: F1 1.395, C3 1.487, H18 1.090, H19 1.086
C3: C2 1.487, C4 1.337, H20 1.084
C4: C3 1.337, C5 1.470, H21 1.085
C5: C4 1.470, C6 1.503, C7 1.523, H22 1.080
C6: C5 1.503, C7 1.501, H23 1.079, H24 1.081
C7: C5 1.523, C6 1.501, C8 1.480, H25 1.082
C8: C7 1.480, C9 1.399, C17 1.394
C9: C8 1.399, C10 1.384, H26 1.083
C10: C9 1.384, C11 1.394, H27 1.080
C11: C10 1.394, C12 1.497, C16 1.387
C12: C11 1.497, F13 1.342, F14 1.340, F15 1.336
F13: C12 1.342
F14: C12 1.340
F15: C12 1.336
C16: C11 1.387, C17 1.391, H28 1.079
C17: C8 1.394, C16 1.391, H29 1.082

Double bond: C3=C4
Aromatic bonds: C8:C9, C8:C17, C9:C10, C10:C11, C11:C16, C16:C17

SMILES: FC/C=C\[C@@H]1C[C@H]1c1ccc(C(F)(F)F)cc1